Bond dissociation enthalpy by substituent, computed (isolated molecules, 298.15 K, ±0.02 eV)

substituent     molecule                  product                             bond dissociation enthalpy (eV)
ethyl           CCCNC(=O)NCC#N            CCCNC([NH])=O + [CH2]C#N            3.480
vinyl           C=CCNC(=O)NCC#N           C=CCNC([NH])=O + [CH2]C#N           3.493
amino           N#CCNC(=O)NCN             [CH2]C#N + [NH]C(=O)NCN             3.508
hydroxymethyl   N#CCNC(=O)NCCO            [CH2]C#N + [NH]C(=O)NCCO            3.517
acetyl          CC(=O)CNC(=O)NCC#N        CC(=O)CNC([NH])=O + [CH2]C#N        3.525
benzyl          N#CCNC(=O)NCCc1ccccc1     [CH2]C#N + [NH]C(=O)NCCc1ccccc1     3.539
methylsulfonyl  CS(=O)(=O)CNC(=O)NCC#N    CS(=O)(=O)CNC([NH])=O + [CH2]C#N    3.543
nitro           N#CCNC(=O)NC[N+](=O)[O-]  [CH2]C#N + [NH]C(=O)NC[N+](=O)[O-]  3.560

substituent  molecule                       product                                bond dissociation enthalpy (eV)
vinyl        C=CCC(C)C(=O)N=[N+]=[N-]       [CH2]C=C + C[CH]C(=O)N=[N+]=[N-]       2.875
phenyl       CC(Cc1ccccc1)C(=O)N=[N+]=[N-]  C[CH]C(=O)N=[N+]=[N-] + [CH2]c1ccccc1  3.011
ethynyl      C#CCC(C)C(=O)N=[N+]=[N-]       C#C[CH2] + C[CH]C(=O)N=[N+]=[N-]       3.033
bromo        CC(CBr)C(=O)N=[N+]=[N-]        C[CH]C(=O)N=[N+]=[N-] + [CH2]Br        3.486
tert-butyl   CC(CC(C)(C)C)C(=O)N=[N+]=[N-]  C[CH]C(=O)N=[N+]=[N-] + [CH2]C(C)(C)C  3.489
acetoxy      CC(=O)OCC(C)C(=O)N=[N+]=[N-]   [CH2]OC(C)=O + C[CH]C(=O)N=[N+]=[N-]   3.491
isopropyl    CC(C)CC(C)C(=O)N=[N+]=[N-]     [CH2]C(C)C + C[CH]C(=O)N=[N+]=[N-]     3.503
H            CC(C)C(=O)N=[N+]=[N-]          [CH3] + C[CH]C(=O)N=[N+]=[N-]          3.522